Heats of reaction (computed, gas phase, 298.15 K, ±0.03 eV):

| reaction | type | heat of reaction (eV) | ΔG (eV) |
| --- | --- | --- | --- |
| COC1SCCC1N + OO -> COC1C(N)CCS1=O + O | oxidation of the sulfur atom with hydrogen peroxide | -2.077 | -2.044 |
| COC1SCCC1N + ClCl -> COC1SCCC1(N)Cl + Cl | chlorination of a saturated carbon | -1.381 | -1.346 |
| CCC1CC(N)CO1 + ClCl -> CCC1(Cl)CC(N)CO1 + Cl | chlorination of a saturated carbon | -1.557 | -1.537 |
| CCC1CC(N)CO1 + C -> CC + CC1CC(N)CO1 | exchange of groups with methane | 0.121 | 0.081 |
| FC(F)N1CC1 + ClCl -> FC(F)N1CC1Cl + Cl | chlorination of a saturated carbon | -1.218 | -1.204 |
| FC(F)N1CC1 + ClCl -> FC(F)(Cl)N1CC1 + Cl | chlorination of a saturated carbon | -1.270 | -1.232 |